**Computed conformers of C1CC([C@@H]2C[C@@H]2C2CCC2)C1 (gas phase, atoms numbered as in the SMILES, hydrogens last, ±0.1 kcal/mol)**

conformer: shape | ΔE (kcal/mol)
- 1: C2-C3-C4-C5 -95°; C5-C6-C7-C8 -160° | 0.00
- 2: C2-C3-C4-C5 -101°; C5-C6-C7-C8 98° | 0.91
- 3: C2-C3-C4-C5 -103°; C5-C6-C7-C8 -22° | 2.21
- 4: C2-C3-C4-C5 -85°; C5-C6-C7-C8 -18° | 3.18
- 5: C2-C3-C4-C5 -7°; C5-C6-C7-C8 -9° | 4.54